## Calculated geometry and vibrations (gas phase, Å, at the energy minimum)

### CC(C)c1c(S)sc2nc(S)c(OCC(=O)O)c(OC(F)(F)F)c12, C13H12F3NO4S3

Harmonic vibrations (cm^-1): 25, 28, 31, 37, 42, 61, 65, 79, 91, 96, 134, 143, 154, 179, 184, 193, 201, 223, 230, 235, 248, 280, 296, 326, 337, 352, 374, 380, 389, 416, 456, 464, 472, 504, 541, 546, 554, 587, 602, 614, 628, 650, 662, 686, 714, 722, 754, 806, 831, 858, 883, 894, 923, 935, 946, 975, 992, 1018, 1036, 1050, 1086, 1138, 1145, 1157, 1202, 1216, 1222, 1239, 1266, 1273, 1288, 1298, 1310, 1359, 1367, 1382, 1404, 1408, 1423, 1424, 1470, 1492, 1494, 1502, 1509, 1516, 1525, 1569, 1615, 1828, 2693, 2704, 3030, 3038, 3041, 3110, 3112, 3112, 3121, 3126, 3146, 3764
Zero-point energy: 636 kJ/mol
Entropy at 298.15 K (vibrations below 60 cm^-1 counted as 60): 700.5 J/(mol K)
Rotational constants (GHz): 0.293, 0.134, 0.104

36
C13H12F3NO4S3
S 0.858 4.763 -0.752
C -0.687 -4.843 -0.685
C 2.890 2.135 0.382
H 1.950 2.867 2.893
O 0.118 -5.720 -0.535
C -0.516 -0.373 -0.078
C -1.309 -1.278 -0.764
H -2.120 -6.012 -0.882
H 3.065 1.365 -0.368
C -0.457 -0.754 2.222
N -1.988 0.410 -2.322
C 0.430 2.066 -0.117
S -1.018 2.891 -2.143
C 1.483 2.012 0.970
H 1.420 1.027 1.423
C 0.171 3.155 -0.907
O -1.422 -2.577 -0.353
C -2.040 -0.841 -1.887
O -1.996 -5.054 -0.896
H -2.954 -2.955 -1.944
H 1.396 4.056 1.725
C -0.311 -3.382 -0.721
F 0.388 -1.168 3.147
C -0.382 0.945 -0.541
H 3.632 2.018 1.172
H 3.042 3.107 -0.085
H 0.780 5.067 -2.054
C -1.184 1.238 -1.665
C 1.245 3.036 2.079
F -1.550 -1.501 2.271
O 0.187 -0.842 1.028
H 0.531 -3.229 -0.048
F -0.820 0.497 2.500
H 0.236 2.959 2.478
H 0.004 -3.154 -1.744
S -3.070 -1.930 -2.799

### CC(C)c1c[nH]c(B(O)O)c1, C7H12BNO2

Harmonic vibrations (cm^-1): 32, 67, 96, 104, 177, 195, 234, 266, 307, 358, 380, 413, 440, 481, 494, 549, 583, 625, 668, 676, 711, 790, 852, 897, 930, 952, 954, 971, 984, 1019, 1068, 1127, 1138, 1142, 1191, 1239, 1276, 1347, 1357, 1374, 1400, 1404, 1418, 1438, 1464, 1492, 1496, 1506, 1510, 1536, 1625, 3025, 3028, 3031, 3100, 3106, 3115, 3117, 3237, 3251, 3676, 3884, 3888
Zero-point energy: 504 kJ/mol
Entropy at 298.15 K (vibrations below 60 cm^-1 counted as 60): 443.6 J/(mol K)
Rotational constants (GHz): 2.382, 0.555, 0.498

23
C7H12BNO2
H -1.107 2.401 1.563
H 1.721 -4.573 1.200
N 1.843 -0.802 0.522
H -0.118 1.705 -2.575
H -1.664 1.135 -1.950
H -2.265 1.574 0.525
O -0.602 -3.656 0.592
B 0.600 -3.014 0.699
C 0.296 0.690 -0.057
O 1.781 -3.631 1.037
C -0.370 1.980 -0.436
H 2.439 1.227 0.254
H -0.580 -4.595 0.775
H -1.348 -0.829 -0.086
C -1.485 2.336 0.544
C -0.309 -0.586 0.068
C 1.634 0.512 0.234
H 0.388 2.767 -0.391
C -0.913 1.922 -1.863
C 0.663 -1.505 0.428
H -1.381 2.867 -2.139
H 2.720 -1.217 0.774
H -1.942 3.291 0.282

### CC(C)c1c[nH]c(OCC/C=C/c2ccsc2)n1, C14H18N2OS

Harmonic vibrations (cm^-1): 18, 27, 37, 41, 60, 69, 110, 141, 147, 180, 236, 245, 272, 279, 297, 325, 330, 347, 392, 417, 456, 470, 473, 492, 554, 601, 616, 630, 677, 692, 713, 721, 739, 749, 780, 829, 856, 890, 895, 898, 903, 932, 937, 967, 976, 986, 990, 1022, 1036, 1088, 1098, 1098, 1109, 1142, 1149, 1187, 1194, 1220, 1250, 1262, 1265, 1290, 1326, 1332, 1346, 1358, 1374, 1392, 1402, 1414, 1418, 1426, 1443, 1478, 1495, 1497, 1501, 1508, 1520, 1524, 1573, 1610, 1623, 1709, 3004, 3027, 3029, 3032, 3077, 3086, 3101, 3106, 3114, 3128, 3138, 3142, 3158, 3209, 3239, 3254, 3285, 3687
Zero-point energy: 783 kJ/mol
Entropy at 298.15 K (vibrations below 60 cm^-1 counted as 60): 573.2 J/(mol K)
Rotational constants (GHz): 0.424, 0.323, 0.211

36
C14H18N2OS
H 0.015 -2.450 -2.118
H -1.533 0.761 5.398
C -0.941 -2.280 0.485
S 0.144 1.022 3.646
O -1.621 -1.192 -2.153
H 0.134 -2.160 0.560
C -0.348 1.870 -1.168
H -2.352 1.252 -1.669
C -1.908 -0.491 3.629
C 2.171 1.449 -0.769
C -1.065 -2.506 -2.003
H 0.534 0.125 1.410
C 3.108 1.229 -1.955
H 4.144 1.406 -1.666
C -1.262 0.420 4.414
H 1.623 3.028 0.619
N 0.450 -0.215 -1.507
H -1.490 -3.090 -2.815
H -0.513 2.907 -0.945
H -2.537 -3.184 -0.597
H 1.980 3.588 -1.019
C -0.119 0.053 2.265
C -1.732 -1.637 1.350
H 2.482 0.764 0.029
C 0.767 1.089 -1.134
H -2.815 -0.997 3.925
C -1.247 -0.719 2.384
C -0.831 -0.190 -1.749
H -1.037 -4.113 -0.619
H 3.292 3.102 0.050
N -1.379 1.031 -1.573
H 3.018 0.213 -2.331
H -2.807 -1.775 1.287
C -1.451 -3.101 -0.655
C 2.269 2.875 -0.245
H 2.855 1.916 -2.764

### CC(C)c1c[nH]c(OCC/C=C\c2ccsc2)n1, C14H18N2OS

Harmonic vibrations (cm^-1): 21, 37, 48, 60, 69, 75, 129, 148, 166, 193, 236, 250, 252, 266, 282, 303, 334, 379, 418, 454, 464, 477, 489, 496, 572, 616, 631, 649, 676, 704, 715, 725, 743, 745, 772, 820, 856, 867, 898, 899, 905, 933, 946, 976, 987, 996, 1000, 1025, 1061, 1076, 1097, 1102, 1108, 1122, 1148, 1187, 1195, 1243, 1260, 1265, 1272, 1295, 1305, 1340, 1349, 1360, 1390, 1392, 1403, 1416, 1418, 1447, 1461, 1494, 1496, 1497, 1508, 1513, 1519, 1529, 1572, 1616, 1625, 1692, 3012, 3030, 3032, 3048, 3072, 3102, 3107, 3112, 3116, 3124, 3135, 3141, 3161, 3194, 3207, 3254, 3287, 3688
Zero-point energy: 785 kJ/mol
Entropy at 298.15 K (vibrations below 60 cm^-1 counted as 60): 567.6 J/(mol K)
Rotational constants (GHz): 0.473, 0.291, 0.189

36
C14H18N2OS
C -1.409 -2.675 0.922
C -1.529 -3.420 -0.333
H -1.553 -3.713 -2.382
C -0.729 -1.499 1.143
C -1.137 -1.579 -2.046
N 0.935 2.102 -2.548
S -0.843 -0.995 2.772
C 1.018 2.908 -1.418
H 1.021 2.376 -3.509
H -2.594 -4.069 2.172
H -2.150 -2.474 4.209
H -1.389 -0.857 -1.272
H 0.164 4.425 0.904
C -1.800 -2.347 3.199
H -1.735 -1.351 -2.930
O 0.614 -0.146 -2.993
C 0.729 0.843 -2.105
C 0.331 -1.433 -2.420
C -1.424 -2.978 -1.596
H 1.860 0.522 1.612
H 0.603 -2.143 -3.198
H -0.153 -0.896 0.456
C 0.840 2.371 1.108
H -0.124 2.030 1.499
H 2.921 1.928 1.495
C 1.938 1.587 1.826
H 1.921 4.240 0.991
H -1.765 -4.470 -0.203
H 0.971 -1.589 -1.552
C -2.016 -3.158 2.125
C 0.971 3.864 1.375
H 1.870 1.730 2.904
C 0.852 2.071 -0.356
H 0.943 4.062 2.445
H 1.176 3.968 -1.487
N 0.672 0.765 -0.805

### CC(C)c1c[nH]c2ncccc12, C10H12N2

Harmonic vibrations (cm^-1): 66, 99, 146, 213, 224, 228, 246, 305, 381, 405, 436, 474, 504, 540, 595, 599, 659, 707, 776, 786, 810, 816, 899, 907, 930, 950, 972, 982, 1023, 1059, 1100, 1118, 1141, 1162, 1183, 1247, 1266, 1318, 1341, 1347, 1368, 1385, 1402, 1421, 1445, 1467, 1493, 1496, 1507, 1514, 1530, 1591, 1619, 1652, 3025, 3033, 3035, 3106, 3111, 3117, 3119, 3177, 3191, 3210, 3251, 3690
Zero-point energy: 532 kJ/mol
Entropy at 298.15 K (vibrations below 60 cm^-1 counted as 60): 416.9 J/(mol K)
Rotational constants (GHz): 1.699, 0.753, 0.587

24
C10H12N2
C 1.772 0.774 -0.888
C -0.389 -2.777 0.896
H -1.487 1.296 -2.161
H -2.266 0.631 -0.729
H -1.551 2.966 1.195
H 1.068 -4.359 0.764
C -0.492 1.805 -0.299
H 2.275 1.628 -1.309
H -1.132 -3.415 1.352
H 0.023 2.366 1.735
H -2.433 2.346 -1.097
C -1.743 1.503 -1.123
C -0.663 -1.443 0.640
C -0.862 2.122 1.150
C 0.861 -3.316 0.562
C 0.345 -0.677 0.049
C 1.559 -1.349 -0.234
N 2.411 -0.445 -0.803
N 1.850 -2.624 -0.003
C 0.504 0.688 -0.380
H -1.349 1.268 1.622
H 3.342 -0.660 -1.107
H -0.014 2.691 -0.726
H -1.625 -1.020 0.894